Proton affinities, computed (isolated molecules, 298.15 K, machine-learned potential, ±0.5 kcal/mol)

OCc1ccc(F)nn1:

ion formed,atom,proton affinity (kcal/mol)
OCc1ccc(F)n[nH+]1,N,218.8
OCc1ccc(F)[nH+]n1,N,212.1

OCc1ccc(O)nn1:

ion formed,atom,proton affinity (kcal/mol)
OCc1ccc(O)n[nH+]1,N,224.5
OCc1ccc(O)[nH+]n1,N,217.9
OCc1ccc([OH2+])nn1,O,169.5